Heats of reaction, calculated (isolated molecules, 298.15 K, ±0.02 to 0.05 eV):

reaction: type, ΔH (eV)
CC(=O)Nc1cc(N)cc(C#N)n1 + ClCl → N#Cc1cc(N)cc(NC(=O)CCl)n1 + Cl: chlorination of a saturated carbon, -1.119
CC1c2c(csc2O)OC1N(O)C(=O)O + CO → COC(=O)N(O)C1Oc2csc(O)c2C1C + O: esterification with methanol, -0.233
CC(C)C1CC2CCCCOC2(Cc2nc[nH]n2)C1 + O[N+](=O)[O-] → CC(C)C1CC2CCCCOC2(Cc2n[nH]c([N+](=O)[O-])n2)C1 + O: nitration of the aromatic ring with nitric acid, -0.993
C#Cc1ccc(O)s1 + O[N+](=O)[O-] → C#Cc1cc([N+](=O)[O-])c(O)s1 + O: nitration of the aromatic ring with nitric acid, -1.514
CCc1c[nH]c(C#N)n1 + ClCl → CCc1nc(C#N)[nH]c1Cl + Cl: chlorination of the aromatic ring, -1.114
COc1c(C)cccc1Cc1ccccc1 + ClCl → Cc1cccc(Cc2ccccc2)c1OCCl + Cl: chlorination of a saturated carbon, -1.337
CC(=O)Oc1csc(CN)n1 + ClCl → CC(=O)Oc1nc(CN)sc1Cl + Cl: chlorination of the aromatic ring, -1.006
CC(S)CCF + C → CCC(C)S + CF: exchange of groups with methane, 0.273
O=C(CCO)c1cccc(O)c1 + [H][H] → OCCC(O)c1cccc(O)c1: hydrogenation of the C=O bond, -0.510
CC(C)(C)c1cc(N)nc(CO)c1 + ClCl → CC(C)(C)c1cc(N)nc(CO)c1Cl + Cl: chlorination of the aromatic ring, -1.107
CC(C)(C)N1CCC([N+](=O)[O-])CC1=O + ClCl → CC(C)(C)N1CCC(Cl)([N+](=O)[O-])CC1=O + Cl: chlorination of a saturated carbon, -1.135